Computed reaction enthalpies from bond strengths (gas phase, 298.15 K, bond dissociation enthalpies in kJ/mol, machine-learned potential, ±2 kJ/mol)

COCC=CC(=O)CC=O + hydrogen bromide (Br) -> COCC=CC(=O)CBr + formaldehyde (C=O): ΔH 53.6 kJ/mol
  broken: C-C in COCC=CC(=O)CC=O 318.2, Br-H in hydrogen bromide (Br) 364.7
  formed: C-Br in COCC=CC(=O)CBr 260.8, C-H in formaldehyde (C=O) 368.5

COCC=CC(=O)CS(C)(=O)=O + hydrogen fluoride (F) -> CS(=O)(=O)CC(=O)C=CF + dimethyl ether (COC): ΔH 64.3 kJ/mol
  broken: C-C in COCC=CC(=O)CS(C)(=O)=O 412.8, F-H in hydrogen fluoride (F) 570.3
  formed: C-F in CS(=O)(=O)CC(=O)C=CF 516.8, C-H in dimethyl ether (COC) 402.0